## Calculated geometry of O=C(N[C@H]1C[C@@H]2CCCS[C@@H]2C1)c1nsc2ccccc12, C16H18N2OS2 (gas phase, Å, at the energy minimum)

39
C16H18N2OS2
O -0.4449 1.0513 0.1533
C -0.8809 0.3320 1.0446
N -0.4513 -0.9178 1.2894
C 0.6303 -1.5500 0.5506
C 0.4120 -1.6019 -0.9813
C 1.6044 -0.8615 -1.5964
C 1.9613 -1.2492 -3.0276
C 2.5322 -2.6546 -3.1856
C 3.7793 -2.8546 -2.3400
S 3.4309 -2.7132 -0.5729
C 2.7230 -1.0404 -0.5636
C 1.9873 -0.8447 0.7568
C -1.9663 0.8062 1.9628
N -2.3531 0.0357 2.9511
S -3.5461 0.7592 3.8393
C -3.5850 2.1907 2.8821
C -4.3878 3.3298 3.0177
C -4.2183 4.3456 2.0998
C -3.2708 4.2421 1.0634
C -2.4768 3.1230 0.9294
C -2.6334 2.0742 1.8543
H -0.8770 -1.3917 2.0684
H 0.6891 -2.5647 0.9378
H -0.5289 -1.1345 -1.2629
H 0.3876 -2.6413 -1.3063
H 1.3593 0.2041 -1.5823
H 2.6992 -0.5349 -3.4059
H 1.0751 -1.1383 -3.6560
H 2.7842 -2.8190 -4.2358
H 1.7914 -3.4075 -2.9112
H 4.5472 -2.1253 -2.6086
H 4.2010 -3.8490 -2.4788
H 3.5315 -0.3218 -0.7042
H 1.8166 0.2215 0.9053
H 2.5281 -1.2344 1.6186
H -5.1151 3.4102 3.8126
H -4.8245 5.2372 2.1769
H -3.1662 5.0573 0.3620
H -1.7445 3.0302 0.1433

Rotational constants (GHz): 0.782, 0.108, 0.099